Conformers, calculated (isolated molecules, atoms numbered as in the SMILES, hydrogens last, from a machine-learned potential, ±0.004 eV)

CS[C@@H]1C[C@H]2[C@@H](C[C@@H]1[C@@H](O)C(=O)O)C[C@]2(O)Br:

conformer: shape | ΔE (eV)
- 1: C1-S2-C3-C4 -85°; C7-C8-C9-O10 -49°; C8-C9-O10-H30 -59°; C8-C9-C11-O12 52°; C9-C11-O13-H31 1°; hydrogen bond O13-H···O10 1.87 Å | 0.000
- 2: C1-S2-C3-C4 -93°; C7-C8-C9-O10 55°; C8-C9-O10-H30 -101°; C8-C9-C11-O12 62°; C9-C11-O13-H31 -3°; hydrogen bond O13-H···O10 1.86 Å | 0.091
- 3: C1-S2-C3-C4 -73°; C7-C8-C9-O10 -48°; C8-C9-O10-H30 -82°; C8-C9-C11-O12 48°; C9-C11-O13-H31 2°; hydrogen bond O13-H···O10 1.87 Å | 0.113
- 4: C1-S2-C3-C4 57°; C7-C8-C9-O10 -46°; C8-C9-O10-H30 116°; C8-C9-C11-O12 -116°; C9-C11-O13-H31 180°; hydrogen bond O10-H···O12 2.03 Å | 0.136
- 5: C1-S2-C3-C4 48°; C7-C8-C9-O10 175°; C8-C9-O10-H30 63°; C8-C9-C11-O12 35°; C9-C11-O13-H31 5°; hydrogen bond O13-H···O10 1.97 Å | 0.170

CS[C@@H]1C[C@H]2[C@@H](C[C@@H]1[C@H](O)C(=O)O)C[C@]2(O)Br:

- 1: C1-S2-C3-C4 -123°; C7-C8-C9-O10 -52°; C8-C9-O10-H30 -53°; C8-C9-C11-O12 -33°; C9-C11-O13-H31 -4°; hydrogen bond O13-H···O10 1.97 Å | 0.000
- 2: C1-S2-C3-C4 -91°; C7-C8-C9-O10 -169°; C8-C9-O10-H30 -178°; C8-C9-C11-O12 -2°; C9-C11-O13-H31 -178° | 0.039
- 3: C1-S2-C3-C4 65°; C7-C8-C9-O10 -178°; C8-C9-O10-H30 79°; C8-C9-C11-O12 -66°; C9-C11-O13-H31 5°; hydrogen bond O13-H···O10 1.86 Å | 0.074
- 4: C1-S2-C3-C4 -144°; C7-C8-C9-O10 175°; C8-C9-O10-H30 -93°; C8-C9-C11-O12 91°; C9-C11-O13-H31 179°; hydrogen bond O10-H···O12 2.14 Å | 0.079
- 5: C1-S2-C3-C4 -61°; C7-C8-C9-O10 -155°; C8-C9-O10-H30 73°; C8-C9-C11-O12 -47°; C9-C11-O13-H31 -1°; hydrogen bond O13-H···O10 1.87 Å | 0.146